**Computed enthalpies of isomers of C11H23N (gas phase, 298.15 K, ±0.02 eV)**

isomer: ΔH relative to the lowest isomer listed (eV)
CC(C)CN(C)/C=C/C(C)(C)C: 0.930
CC(C)(C)[C@H]1CCCCCNC1: 0.735
CC(C)[C@@H]1CC[C@@H](N(C)C)CC1: 0.547
CC(C)N1CC[C@H](C(C)(C)C)C1: 0.398
CC(C)(C)C/C=N/CC(C)(C)C: 0.393
CCC1CCN(C(C)(C)C)CC1: 0.366
CC(C)N[C@H]1C[C@@H](C)CC[C@@H]1C: 0.026
CC(C)(C)[C@@H]1CC[C@@H](CN)CC1: 0.000